**Conformers of CC(C)[C@@]1(N(C)C2CCC2)CCC[C@H](C)[C@@H]1N, computed (isolated molecules, atoms numbered as in the SMILES, hydrogens last, machine-learned potential, ±0.1 kcal/mol)**

| conformer | shape | relative energy (kcal/mol) |
| --- | --- | --- |
| 1 | C1-C2-C4-N5 -48°; C2-C4-N5-C6 87°; C4-N5-C7-C8 108°; C14-C16-N17-H46 -51°; C2 on C4 axial; N5 on C4 equatorial; C15 on C14 equatorial; N17 on C16 axial; hydrogen bond N17-H···N5 2.28 Å | 0.00 |
| 2 | C1-C2-C4-N5 154°; C2-C4-N5-C6 93°; C4-N5-C7-C8 -162°; C14-C16-N17-H46 -166°; C2 on C4 axial; N5 on C4 equatorial; C15 on C14 equatorial; N17 on C16 axial; hydrogen bond N17-H···N5 2.09 Å | 4.12 |
| 3 | C1-C2-C4-N5 154°; C2-C4-N5-C6 -77°; C4-N5-C7-C8 -177°; C14-C16-N17-H46 175°; C2 on C4 axial; N5 on C4 equatorial; C15 on C14 equatorial; N17 on C16 axial | 5.18 |
| 4 | C1-C2-C4-N5 169°; C2-C4-N5-C6 -72°; C4-N5-C7-C8 -72°; C14-C16-N17-H46 69° | 7.48 |
| 5 | C1-C2-C4-N5 -64°; C2-C4-N5-C6 -79°; C4-N5-C7-C8 -70°; C14-C16-N17-H46 -73° | 9.16 |